## Reaction enthalpies from bond strengths (computed, gas phase, 298.15 K, bond dissociation enthalpies in kJ/mol, from a machine-learned potential, ±1.8 kJ/mol)

CCC(C)(N)O + methane, C → methylamine, CN + CCC(C)O: ΔH 59.5 kJ/mol
  broken: N-C in CCC(C)(N)O 368.4, C-H in methane, C 438.0
  formed: N-C in methylamine, CN 352.4, C-H in CCC(C)O 394.5